Tautomers (computed, isolated molecules, 298.15 K, ±1.7 kJ/mol):

{"tautomer_a": "N#Cc1nccc(C(N)=O)n1", "tautomer_b": "N#Cc1nccc(C(=N)O)n1", "delta_h_a_to_b_kj_per_mol": 57.3, "delta_g_a_to_b_kj_per_mol": 58.2, "b_at_equilibrium": "<1"}
{"tautomer_a": "O=C1CC(CCl)C(=O)O1", "tautomer_b": "Oc1cc(CCl)c(O)o1", "delta_h_a_to_b_kj_per_mol": 147.3, "delta_g_a_to_b_kj_per_mol": 144.0, "b_at_equilibrium": "<1"}
{"tautomer_a": "O=C1CC(CCl)C(=O)O1", "tautomer_b": "O=C1OC(O)=CC1CCl", "delta_h_a_to_b_kj_per_mol": 88.7, "delta_g_a_to_b_kj_per_mol": 86.8, "b_at_equilibrium": "<1"}
{"tautomer_a": "O=C1CC(CCl)C(=O)O1", "tautomer_b": "O=C1CC(CCl)=C(O)O1", "delta_h_a_to_b_kj_per_mol": 80.5, "delta_g_a_to_b_kj_per_mol": 77.1, "b_at_equilibrium": "<1"}
{"tautomer_a": "CC(=O)Oc1cccc(C(F)(F)F)c1", "tautomer_b": "C=C(O)Oc1cccc(C(F)(F)F)c1", "delta_h_a_to_b_kj_per_mol": 102.6, "delta_g_a_to_b_kj_per_mol": 104.6, "b_at_equilibrium": "<1"}